# Bond dissociation enthalpies, calculated (gas phase, 298.15 K, some bonds left out, machine-learned potential, ±2 kJ/mol)

## COc1ccc(CC(=O)C=CO)cc1

bond	radicals formed	bond dissociation enthalpy (kJ/mol)
C-O	[CH]=CC(=O)Cc1ccc(OC)cc1 + [OH]	501
C-H	COc1ccc(CC(=O)[C]=CO)cc1 + [H]	487
C-H	COc1[c]cc(CC(=O)C=CO)cc1 + [H]	471
C-H	COc1c[c]c(CC(=O)C=CO)cc1 + [H]	470
C-C	COc1ccc(C[C]=O)cc1 + [CH]=CO	451
C-O	C[O] + O=C(C=CO)Cc1cc[c]cc1	427
C-H	[CH2]Oc1ccc(CC(=O)C=CO)cc1 + [H]	409
C-C	COc1cc[c]cc1 + [CH2]C(=O)C=CO	408
O-H	COc1ccc(CC(=O)C=C[O])cc1 + [H]	393
C-H	COc1ccc([CH]C(=O)C=CO)cc1 + [H]	339
C-C	[CH2]c1ccc(OC)cc1 + O=[C]C=CO	316
C-O	[CH3] + [O]c1ccc(CC(=O)C=CO)cc1	270

## CP(C)C(O)=CC(=O)CCCO

bond	radicals formed	bond dissociation enthalpy (kJ/mol)
C-H	CP(C)C(O)=[C]C(=O)CCCO + [H]	486
C-O	CP(C)[C]=CC(=O)CCCO + [OH]	467
C-C	[CH]=C(O)P(C)C + O=[C]CCCO	446
O-H	CP(C)C(O)=CC(=O)CCC[O] + [H]	444
C-H	[CH2]P(C)C(O)=CC(=O)CCCO + [H]	422
C-H	CP(C)C(O)=CC(=O)C[CH]CO + [H]	413
C-O	[CH2]CCC(=O)C=C(O)P(C)C + [OH]	399
O-H	CP(C)C([O])=CC(=O)CCCO + [H]	398
C-H	CP(C)C(O)=CC(=O)CC[CH]O + [H]	391
C-H	CP(C)C(O)=CC(=O)[CH]CCO + [H]	380
C-C	CP(C)C(O)=C[C]=O + [CH2]CCO	375
C-C	[CH2]CC(=O)C=C(O)P(C)C + [CH2]O	367
C-C	[CH2]C(=O)C=C(O)P(C)C + [CH2]CO	356
C-P	[CH3] + C[P]C(O)=CC(=O)CCCO	296

## CP(C)C(O)=CC(=O)Cc1ccc(Cl)cc1

bond	radicals formed	bond dissociation enthalpy (kJ/mol)
C-H	CP(C)C(O)=CC(=O)Cc1c[c]c(Cl)cc1 + [H]	479
C-H	CP(C)C(O)=[C]C(=O)Cc1ccc(Cl)cc1 + [H]	479
C-H	CP(C)C(O)=CC(=O)Cc1[c]cc(Cl)cc1 + [H]	474
C-O	CP(C)[C]=CC(=O)Cc1ccc(Cl)cc1 + [OH]	458
C-C	[CH]=C(O)P(C)C + O=[C]Cc1ccc(Cl)cc1	448
C-H	[CH2]P(C)C(O)=CC(=O)Cc1ccc(Cl)cc1 + [H]	412
C-C	[CH2]C(=O)C=C(O)P(C)C + Clc1cc[c]cc1	408
C-Cl	CP(C)C(O)=CC(=O)Cc1cc[c]cc1 + [Cl]	406
O-H	CP(C)C([O])=CC(=O)Cc1ccc(Cl)cc1 + [H]	387
C-H	CP(C)C(O)=CC(=O)[CH]c1ccc(Cl)cc1 + [H]	346
C-C	CP(C)C(O)=C[C]=O + [CH2]c1ccc(Cl)cc1	318
C-P	[CH3] + C[P]C(O)=CC(=O)Cc1ccc(Cl)cc1	295